Reaction energies, computed (isolated molecules, 298.15 K, ±0.03 eV)

reaction,ΔH (eV)
N#CCC=NCCN + water (O) → NCCN=CCC(N)=O,-0.921
N#CCC=NCCN + chlorine (ClCl) → N#CCC=NC(Cl)CN + hydrogen chloride (Cl),-1.383
N#CCC=NCCN + methane (C) → C=NCCN + CCC#N,0.254
N#CCC=NCCN + methane (C) → CCN=CCC#N + methylamine (CN),0.231
N#CCC=NCCN + chlorine (ClCl) → N#CC(Cl)C=NCCN + hydrogen chloride (Cl),-0.988
N#CCC=NCCN + hydrogen ([H][H]) → N#CCCNCCN,-0.970
CC(=O)OC(C)CN + chlorine (ClCl) → CC(=O)OC(C)(Cl)CN + hydrogen chloride (Cl),-1.285
CC(=O)OC(C)CN + chlorine (ClCl) → CC(=O)OC(CN)CCl + hydrogen chloride (Cl),-1.167
CC(=O)OC(C)CN + methane (C) → ethylamine (CCN) + ethyl acetate (CCOC(C)=O),0.299
CC(=O)OC(C)CN + water (O) → acetic acid (CC(=O)O) + CC(O)CN,0.087
CSC1CCOCC1 + chlorine (ClCl) → CSC1CCOC(Cl)C1 + hydrogen chloride (Cl),-1.485
CSC1CCOCC1 + hydrogen peroxide (OO) → CS(=O)C1CCOCC1 + water (O),-2.266
CSC1CCOCC1 + chlorine (ClCl) → CSC1CCOCC1Cl + hydrogen chloride (Cl),-1.308